**Computed conformers (isolated molecules, atoms numbered as in the SMILES, hydrogens last, ±0.4 kJ/mol)**

**OB(O)N1CC[C@H]2CCN[C@@H]21**

conformer	shape	ΔE (kJ/mol)
1	H12-O1-B2-O3 -178°; O1-B2-O3-H13 3°; O1-B2-N4-C5 11°	0.00
2	H12-O1-B2-O3 1°; O1-B2-O3-H13 5°; O1-B2-N4-C5 9°	8.18
3	H12-O1-B2-O3 -1°; O1-B2-O3-H13 0°; O1-B2-N4-C5 9°	17.72

**CP(C)c1n[nH]c(N)c1[C@H](C(=O)c1cnccn1)[C@@H]1CNCOC1**

conformer	shape	ΔE (kJ/mol)
1	C1-P2-C4-N5 43°; N6-C7-N8-H32 43°; C7-C9-C10-C11 49°; C9-C10-C11-O12 -94°; C10-C11-C13-C14 -175°; C10 on C19 equatorial; hydrogen bond N8-H···O12 2.17 Å	0.00
2	C1-P2-C4-N5 36°; N6-C7-N8-H32 -138°; C7-C9-C10-C11 -110°; C9-C10-C11-O12 -109°; C10-C11-C13-C14 -168°; C10 on C19 equatorial; hydrogen bond N8-H···N18 2.21 Å	3.67
3	C1-P2-C4-N5 -65°; N6-C7-N8-H32 162°; C7-C9-C10-C11 59°; C9-C10-C11-O12 -90°; C10-C11-C13-C14 -172°; C10 on C19 equatorial; hydrogen bond N8-H···O12 2.09 Å	4.86
4	C1-P2-C4-N5 -39°; N6-C7-N8-H32 162°; C7-C9-C10-C11 58°; C9-C10-C11-O12 -88°; C10-C11-C13-C14 -4°; C10 on C19 equatorial; hydrogen bond N8-H···O12 2.05 Å	19.69
5	C1-P2-C4-N5 -174°; N6-C7-N8-H32 -177°; C7-C9-C10-C11 46°; C9-C10-C11-O12 -98°; C10-C11-C13-C14 -167°; C10 on C19 equatorial; hydrogen bond N8-H···O12 2.13 Å	20.60

**CC(C)(CS(N)(=O)=O)c1ncc(S)c(Br)n1**

conformer	shape	ΔE (kJ/mol)
1	C1-C2-C4-S5 -56°; C2-C4-S5-N6 -166°; C4-S5-N6-H25 108°; C1-C2-C9-N10 -9°; C11-C12-S13-H28 -179°	0.00
2	C1-C2-C4-S5 176°; C2-C4-S5-N6 165°; C4-S5-N6-H25 125°; C1-C2-C9-N10 68°; C11-C12-S13-H28 -172°	0.55
3	C1-C2-C4-S5 178°; C2-C4-S5-N6 -80°; C4-S5-N6-H25 -121°; C1-C2-C9-N10 -108°; C11-C12-S13-H28 -174°	1.87
4	C1-C2-C4-S5 175°; C2-C4-S5-N6 54°; C4-S5-N6-H25 -123°; C1-C2-C9-N10 -114°; C11-C12-S13-H28 172°	3.59
5	C1-C2-C4-S5 -159°; C2-C4-S5-N6 -55°; C4-S5-N6-H25 -141°; C1-C2-C9-N10 31°; C11-C12-S13-H28 167°	3.68

**Cc1ncc(C(=O)N[C@H]2CCS[C@@H](C(=O)Nc3nnsn3)C2)nn1**

conformer	shape	ΔE (kJ/mol)
1	C4-C5-C6-O7 0°; C5-C6-N8-C9 180°; C6-N8-C9-C10 79°; S12-C13-C14-O15 -144°; C13-C14-N16-C17 177°; N8 on C9 equatorial; C14 on C13 equatorial	0.00
2	C4-C5-C6-O7 -1°; C5-C6-N8-C9 179°; C6-N8-C9-C10 124°; S12-C13-C14-O15 -140°; C13-C14-N16-C17 176°; N8 on C9 equatorial; C14 on C13 equatorial	1.71
3	C4-C5-C6-O7 1°; C5-C6-N8-C9 -179°; C6-N8-C9-C10 78°; S12-C13-C14-O15 -138°; C13-C14-N16-C17 179°; N8 on C9 equatorial; C14 on C13 equatorial	7.17
4	C4-C5-C6-O7 -1°; C5-C6-N8-C9 -180°; C6-N8-C9-C10 160°; S12-C13-C14-O15 93°; C13-C14-N16-C17 172°	14.40
5	C4-C5-C6-O7 -2°; C5-C6-N8-C9 178°; C6-N8-C9-C10 152°; S12-C13-C14-O15 -150°; C13-C14-N16-C17 177°	18.51

**CN(/C=C\c1ccco1)C[N+](=O)[O-]**

conformer	shape	ΔE (kJ/mol)
1	C1-N2-C3-C4 158°; C3-C4-C5-C6 -13°; C1-N2-C10-N11 68°; N2-C10-N11-O12 -172°	0.00
2	C1-N2-C3-C4 157°; C3-C4-C5-C6 171°; C1-N2-C10-N11 -74°; N2-C10-N11-O12 -178°	2.14
3	C1-N2-C3-C4 159°; C3-C4-C5-C6 -81°; C1-N2-C10-N11 -75°; N2-C10-N11-O12 1°	4.36

**CC(C)(C)[C@](N)(O)CCc1ccccc1**

conformer	shape	ΔE (kJ/mol)
1	C1-C2-C5-N6 -58°; C2-C5-N6-H25 -54°; C2-C5-O7-H27 67°; C2-C5-C8-C9 -176°; C5-C8-C9-C10 -175°	0.00
2	C1-C2-C5-N6 -70°; C2-C5-N6-H25 173°; C2-C5-O7-H27 -58°; C2-C5-C8-C9 159°; C5-C8-C9-C10 67°	0.49
3	C1-C2-C5-N6 178°; C2-C5-N6-H25 88°; C2-C5-O7-H27 148°; C2-C5-C8-C9 -173°; C5-C8-C9-C10 87°	3.67
4	C1-C2-C5-N6 -178°; C2-C5-N6-H25 -55°; C2-C5-O7-H27 69°; C2-C5-C8-C9 -174°; C5-C8-C9-C10 -170°	5.78
5	C1-C2-C5-N6 -170°; C2-C5-N6-H25 -60°; C2-C5-O7-H27 -166°; C2-C5-C8-C9 -63°; C5-C8-C9-C10 -163°	7.95